Bonds broken and formed, computed (gas phase, 298.15 K, bond dissociation enthalpies in kJ/mol, from a machine-learned potential, ±2 kJ/mol)

CCC(N)C(=O)OC + S -> CCC(N)C(=O)OCS + [H][H]: ΔH 49.2 kJ/mol
  broken: C-H in CCC(N)C(=O)OC 416.0, S-H in S 380.5
  formed: C-S in CCC(N)C(=O)OCS 311.9, H-H in [H][H] 435.4